## Electron affinities of radicals (computed, gas phase, 298.15 K, from a machine-learned potential, ±0.5 kcal/mol)

| radical | anion | electron affinity (kcal/mol) |
| --- | --- | --- |
| [C]#Cc1nccc(O)n1 | [C-]#Cc1nccc(O)n1 | 82.5 |
| C#Cc1nccc([O])n1 | C#Cc1nccc([O-])n1 | 84.4 |